## Computed reaction thermochemistry (isolated molecules, 298.15 K, ±0.04 eV)

reaction: type | reaction enthalpy (eV)
CCOc1cnnc(C#N)c1S(=O)(=O)C1CCCCCCC1 + C (methane) ⇌ C#N (hydrogen cyanide) + CCOc1cnnc(C)c1S(=O)(=O)C1CCCCCCC1: exchange of groups with methane | -0.013
N#Cc1cc(CO)[nH]n1 + ClCl (chlorine) ⇌ N#Cc1n[nH]c(CO)c1Cl + Cl (hydrogen chloride): chlorination of the aromatic ring | -1.092